One bond to hydrogen stretched or pressed: calculated positions (Å) and forces (kcal/mol/Å, ±0.2); atoms in the order of the SMILES, hydrogens last

molecule,bond,relaxed length (Å),length (Å),"force on H, away from its neighbour (kcal/mol/Å)",energy above the relaxed shape (kcal/mol)
CC(=O)N[C@@H](Br)CC[N+](=O)[O-],C7–H17,1.089,0.957,149.1,8.6

CC(=O)N[C@@H](Br)CC[N+](=O)[O-]

20
positions, forces
C -0.070 1.901 -2.238 0.0 0.2 0.4
C 0.677 0.746 -1.629 -0.6 0.8 0.1
O 1.401 0.004 -2.255 0.4 -0.5 -0.1
N 0.467 0.582 -0.274 0.9 -0.1 -0.3
C 1.225 -0.345 0.471 -2.3 2.1 -0.8
Br 2.897 0.464 1.178 -0.1 -0.3 0.2
C 0.460 -0.918 1.649 -82.7 95.0 -66.0
C -0.807 -1.628 1.217 -2.1 1.5 -0.1
N -1.885 -0.673 0.794 0.0 -0.9 -0.7
O -2.593 -1.012 -0.137 0.1 0.0 0.2
O -2.005 0.366 1.427 -0.1 0.6 0.4
H -1.062 2.010 -1.802 0.0 -0.1 0.0
H 0.490 2.818 -2.055 -0.1 -0.1 -0.1
H -0.149 1.745 -3.307 0.1 -0.1 -0.3
H -0.036 1.297 0.226 0.0 -0.2 -0.1
H 1.584 -1.108 -0.212 0.1 -0.3 -0.1
H 1.020 -1.551 2.099 87.3 -98.7 69.7
H 0.218 -0.133 2.364 -1.4 1.3 -1.7
H -1.243 -2.181 2.047 0.4 0.1 -0.3
H -0.665 -2.295 0.373 0.1 -0.1 -0.3